Reaction enthalpies from bond strengths, computed (isolated molecules, 298.15 K, bond dissociation enthalpies in kcal/mol, from a machine-learned potential, ±0.5 kcal/mol)

Nc1ccc(C(Br)CO)cc1 + chloromethane (CCl) -> ethanol (CCO) + Nc1ccc(C(Cl)Br)cc1
Broken: C-C in Nc1ccc(C(Br)CO)cc1 76.3, C-Cl in chloromethane (CCl) 83.6
Formed: C-C in ethanol (CCO) 87.0, C-Cl in Nc1ccc(C(Cl)Br)cc1 68.0
ΔH = 159.9 - 155.0 = 4.9 kcal/mol

O=C(O)CC(Br)CC(F)F + hydrogen fluoride (F) -> O=C(O)CC(F)Br + CC(F)F
Broken: C-C in O=C(O)CC(Br)CC(F)F 91.1, F-H in hydrogen fluoride (F) 136.3
Formed: C-F in O=C(O)CC(F)Br 110.9, C-H in CC(F)F 104.9
ΔH = 227.4 - 215.8 = 11.6 kcal/mol